## Reaction energies, calculated (isolated molecules, 298.15 K, from a machine-learned potential, ±3 kJ/mol)

reaction,type,ΔH (kJ/mol),ΔG (kJ/mol)
CN(C)C1C=COC=C1 + ClCl (chlorine) -> CN(CCl)C1C=COC=C1 + Cl (hydrogen chloride),chlorination of a saturated carbon,-146,-144
CN(C)C1C=COC=C1 + Br (hydrogen bromide) -> CN(C)C1C=COCC1Br,addition of hydrogen bromide to the C=C bond,-46,-1
COC(=O)C1C=COC=C1 + ClCl (chlorine) -> O=C(OCCl)C1C=COC=C1 + Cl (hydrogen chloride),chlorination of a saturated carbon,-118,-115
COC(=O)C1C=COC=C1 + Cl (hydrogen chloride) -> COC(=O)C1C=COCC1Cl,addition of hydrogen chloride to the C=C bond,-50,-3
COC1C=COC=C1 + Br (hydrogen bromide) -> COC1C=COCC1Br,addition of hydrogen bromide to the C=C bond,-49,-3
COC1C=COC=C1 + ClCl (chlorine) -> ClCOC1C=COC=C1 + Cl (hydrogen chloride),chlorination of a saturated carbon,-133,-129
COCC1C=COC=C1 + C (methane) -> CC1C=COC=C1 + COC (dimethyl ether),exchange of groups with methane,24,18
COCC1C=COC=C1 + ClCl (chlorine) -> ClCOCC1C=COC=C1 + Cl (hydrogen chloride),chlorination of a saturated carbon,-135,-132
CS(=O)(=O)C1C=COC=C1 + Cl (hydrogen chloride) -> CS(=O)(=O)C1C=COC(Cl)C1,addition of hydrogen chloride to the C=C bond,-47,0
CS(=O)(=O)C1C=COC=C1 + O (water) -> CS(=O)(=O)C1C=COCC1O,addition of water to the C=C bond,-31,20
CS(=O)C1C=COC=C1 + Cl (hydrogen chloride) -> CS(=O)C1C=COCC1Cl,addition of hydrogen chloride to the C=C bond,-33,13
CS(=O)C1C=COC=C1 + O (water) -> CS(=O)C1C=COC(O)C1,addition of water to the C=C bond,-52,-3
CSC1C=COC=C1 + Cl (hydrogen chloride) -> CSC1C=COC(Cl)C1,addition of hydrogen chloride to the C=C bond,-47,-1
CSC1C=COC=C1 + ClCl (chlorine) -> ClCSC1C=COC=C1 + Cl (hydrogen chloride),chlorination of a saturated carbon,-110,-107
Cc1ccc(C2C=COC=C2)cc1 + O[N+](=O)[O-] (nitric acid) -> Cc1ccc(C2C=COC=C2)c([N+](=O)[O-])c1 + O (water),nitration of the aromatic ring with nitric acid,-119,-111
Cc1ccc(C2C=COC=C2)cc1 + ClCl (chlorine) -> Cc1ccc(C2C=COC=C2)cc1Cl + Cl (hydrogen chloride),chlorination of the aromatic ring,-128,-122
ClC1C=COC=C1 + Cl (hydrogen chloride) -> ClC1C=COCC1Cl,addition of hydrogen chloride to the C=C bond,-40,7
ClC1C=COC=C1 + O (water) -> OC1CC(Cl)C=CO1,addition of water to the C=C bond,-52,-2
ClCC1C=COC=C1 + Cl (hydrogen chloride) -> ClCC1C=COCC1Cl,addition of hydrogen chloride to the C=C bond,-48,-2
ClCC1C=COC=C1 + Br (hydrogen bromide) -> ClCC1C=COC(Br)C1,addition of hydrogen bromide to the C=C bond,-64,-17
Clc1ccc(C2C=COC=C2)cc1 + Br (hydrogen bromide) -> Clc1ccc(C2C=COC(Br)C2)cc1,addition of hydrogen bromide to the C=C bond,-65,-17
Clc1ccc(C2C=COC=C2)cc1 + BrBr (bromine) -> Clc1ccc(C2C=COC(Br)C2Br)cc1,addition of bromine to the C=C bond,-106,-55
FC(F)(F)C1C=COC=C1 + O (water) -> OC1COC=CC1C(F)(F)F,addition of water to the C=C bond,-28,22
FC(F)(F)C1C=COC=C1 + Cl (hydrogen chloride) -> FC(F)(F)C1C=COC(Cl)C1,addition of hydrogen chloride to the C=C bond,-58,-11